Calculated electron affinities of radicals (gas phase, 298.15 K, ±0.5 kcal/mol)

{"radical": "CSCOC(=O)[N]CC(C)=O", "anion": "CSCOC(=O)[N-]CC(C)=O", "electron_affinity_kcal_per_mol": 75.3}
{"radical": "CSCOC(=O)N[CH]C(C)=O", "anion": "CSCOC(=O)N[CH-]C(C)=O", "electron_affinity_kcal_per_mol": 42.2}
{"radical": "[CH2]C(=O)CNC(=O)OCSC", "anion": "[CH2-]C(=O)CNC(=O)OCSC", "electron_affinity_kcal_per_mol": 55.8}
{"radical": "[NH]C(=O)CN=CCCO", "anion": "[NH-]C(=O)CN=CCCO", "electron_affinity_kcal_per_mol": 73.3}
{"radical": "NC(=O)[CH]N=CCCO", "anion": "NC(=O)[CH-]N=CCCO", "electron_affinity_kcal_per_mol": 45.2}
{"radical": "[O]CCNCCc1ccccc1", "anion": "[O-]CCNCCc1ccccc1", "electron_affinity_kcal_per_mol": 51.1}
{"radical": "OCC[N]CCc1ccccc1", "anion": "OCC[N-]CCc1ccccc1", "electron_affinity_kcal_per_mol": 33.6}
{"radical": "[CH2]C(=O)c1cocc1O", "anion": "[CH2-]C(=O)c1cocc1O", "electron_affinity_kcal_per_mol": 59.4}
{"radical": "CC(=O)c1cocc1[O]", "anion": "CC(=O)c1cocc1[O-]", "electron_affinity_kcal_per_mol": 54.0}
{"radical": "O=[N+]([O-])C1=CC=C(CF)[N]1", "anion": "O=[N+]([O-])c1ccc(CF)[n-]1", "electron_affinity_kcal_per_mol": 80.9}